Bond strengths (calculated, gas phase, 298.15 K, some bonds left out, ±3 kJ/mol):

O=C(Nc1ccc2ccccc2c1)c1cc2cnnnc2cn1

bond: radicals formed | bond dissociation enthalpy (kJ/mol)
C-N: [NH]C(=O)c1cc2cnnnc2cn1 + [c]1ccc2ccccc2c1 | 490.0
C-H: O=C(Nc1ccc2ccccc2c1)c1[c]c2cnnnc2cn1 + hydrogen atom, [H] | 487.2
C-H: O=C(Nc1[c]c2ccccc2cc1)c1cc2cnnnc2cn1 + hydrogen atom, [H] | 478.3
C-H: O=C(Nc1ccc2ccc[c]c2c1)c1cc2cnnnc2cn1 + hydrogen atom, [H] | 474.9
C-H: O=C(Nc1c[c]c2ccccc2c1)c1cc2cnnnc2cn1 + hydrogen atom, [H] | 474.6
C-H: O=C(Nc1[c]cc2ccccc2c1)c1cc2cnnnc2cn1 + hydrogen atom, [H] | 474.5
C-H: O=C(Nc1ccc2[c]cccc2c1)c1cc2cnnnc2cn1 + hydrogen atom, [H] | 473.3
C-H: O=C(Nc1ccc2c[c]ccc2c1)c1cc2cnnnc2cn1 + hydrogen atom, [H] | 472.6
C-H: O=C(Nc1ccc2cc[c]cc2c1)c1cc2cnnnc2cn1 + hydrogen atom, [H] | 471.9
C-H: O=C(Nc1ccc2ccccc2c1)c1cc2cnnnc2[c]n1 + hydrogen atom, [H] | 459.0
C-C: O=[C]Nc1ccc2ccccc2c1 + [c]1cc2cnnnc2cn1 | 428.6
N-H: O=C([N]c1ccc2ccccc2c1)c1cc2cnnnc2cn1 + hydrogen atom, [H] | 421.3
C-N: O=[C]c1cc2cnnnc2cn1 + [NH]c1ccc2ccccc2c1 | 381.8

O=C(Nc1ccc2ccccc2n1)c1scnc1F

C-F: O=C(Nc1ccc2ccccc2n1)c1[c]ncs1 + fluorine atom, [F] | 531.2
C-H: O=C(Nc1ccc2ccc[c]c2n1)c1scnc1F + hydrogen atom, [H] | 480.8
C-H: O=C(Nc1[c]cc2ccccc2n1)c1scnc1F + hydrogen atom, [H] | 476.9
C-H: O=C(Nc1ccc2c[c]ccc2n1)c1scnc1F + hydrogen atom, [H] | 473.7
C-H: O=C(Nc1ccc2[c]cccc2n1)c1scnc1F + hydrogen atom, [H] | 473.0
C-H: O=C(Nc1c[c]c2ccccc2n1)c1scnc1F + hydrogen atom, [H] | 472.2
C-H: O=C(Nc1ccc2cc[c]cc2n1)c1scnc1F + hydrogen atom, [H] | 472.0
C-H: O=C(Nc1ccc2ccccc2n1)c1s[c]nc1F + hydrogen atom, [H] | 471.9
C-N: [NH]C(=O)c1scnc1F + [c]1ccc2ccccc2n1 | 470.7
C-C: O=[C]Nc1ccc2ccccc2n1 + Fc1[c]scn1 | 459.9
N-H: O=C([N]c1ccc2ccccc2n1)c1scnc1F + hydrogen atom, [H] | 450.8
C-N: O=[C]c1scnc1F + [NH]c1ccc2ccccc2n1 | 371.7

O=C(Nc1ccc2ccncc2c1)NC1CCCCN1

C-H: O=C(Nc1[c]c2cnccc2cc1)NC1CCCCN1 + hydrogen atom, [H] | 477.3
C-H: O=C(Nc1ccc2[c]cncc2c1)NC1CCCCN1 + hydrogen atom, [H] | 474.3
C-H: O=C(Nc1c[c]c2ccncc2c1)NC1CCCCN1 + hydrogen atom, [H] | 472.4
C-H: O=C(Nc1[c]cc2ccncc2c1)NC1CCCCN1 + hydrogen atom, [H] | 470.5
C-H: O=C(Nc1ccc2c[c]ncc2c1)NC1CCCCN1 + hydrogen atom, [H] | 455.5
C-N: [NH]C(=O)NC1CCCCN1 + [c]1ccc2ccncc2c1 | 452.6
C-H: O=C(Nc1ccc2ccn[c]c2c1)NC1CCCCN1 + hydrogen atom, [H] | 441.9
N-H: O=C([N]C1CCCCN1)Nc1ccc2ccncc2c1 + hydrogen atom, [H] | 433.7
C-H: O=C(Nc1ccc2ccncc2c1)NC1[CH]CCCN1 + hydrogen atom, [H] | 421.5
C-H: O=C(Nc1ccc2ccncc2c1)NC1CC[CH]CN1 + hydrogen atom, [H] | 417.5
C-H: O=C(Nc1ccc2ccncc2c1)NC1C[CH]CCN1 + hydrogen atom, [H] | 414.0
C-N: O=[C]Nc1ccc2ccncc2c1 + [NH]C1CCCCN1 | 409.6
N-H: O=C(Nc1ccc2ccncc2c1)NC1CCCC[N]1 + hydrogen atom, [H] | 405.8
N-H: O=C([N]c1ccc2ccncc2c1)NC1CCCCN1 + hydrogen atom, [H] | 387.1
C-H: O=C(N[C]1CCCCN1)Nc1ccc2ccncc2c1 + hydrogen atom, [H] | 383.6
C-N: [NH]C(=O)Nc1ccc2ccncc2c1 + [CH]1CCCCN1 | 372.0
C-N: O=[C]NC1CCCCN1 + [NH]c1ccc2ccncc2c1 | 346.1

O=C(Nc1ccc2oc(OC3CCOCN3)nc2c1)c1ccsc1

C-H: O=C(Nc1ccc2oc(OC3CCOCN3)nc2c1)c1[c]scc1 + hydrogen atom, [H] | 487.9
C-H: O=C(Nc1ccc2oc(OC3CCOCN3)nc2c1)c1c[c]sc1 + hydrogen atom, [H] | 484.2
C-H: O=C(Nc1[c]c2nc(OC3CCOCN3)oc2cc1)c1ccsc1 + hydrogen atom, [H] | 481.6
C-H: O=C(Nc1c[c]c2oc(OC3CCOCN3)nc2c1)c1ccsc1 + hydrogen atom, [H] | 481.2
C-H: O=C(Nc1ccc2oc(OC3CCOCN3)nc2c1)c1[c]csc1 + hydrogen atom, [H] | 476.2
C-H: O=C(Nc1[c]cc2oc(OC3CCOCN3)nc2c1)c1ccsc1 + hydrogen atom, [H] | 476.1
C-O: O=C(Nc1ccc2o[c]nc2c1)c1ccsc1 + [O]C1CCOCN1 | 473.2
C-N: [NH]C(=O)c1ccsc1 + [c]1ccc2oc(OC3CCOCN3)nc2c1 | 443.2
C-C: O=[C]Nc1ccc2oc(OC3CCOCN3)nc2c1 + [c]1ccsc1 | 433.6
N-H: O=C(Nc1ccc2oc(OC3CCOC[N]3)nc2c1)c1ccsc1 + hydrogen atom, [H] | 415.2
C-H: O=C(Nc1ccc2oc(O[C]3CCOCN3)nc2c1)c1ccsc1 + hydrogen atom, [H] | 410.2
C-H: O=C(Nc1ccc2oc(OC3C[CH]OCN3)nc2c1)c1ccsc1 + hydrogen atom, [H] | 405.6
C-H: O=C(Nc1ccc2oc(OC3CCO[CH]N3)nc2c1)c1ccsc1 + hydrogen atom, [H] | 397.2
N-H: O=C([N]c1ccc2oc(OC3CCOCN3)nc2c1)c1ccsc1 + hydrogen atom, [H] | 382.5
C-N: O=[C]c1ccsc1 + [NH]c1ccc2oc(OC3CCOCN3)nc2c1 | 343.3
C-O: [O]c1nc2cc(NC(=O)c3ccsc3)ccc2o1 + [CH]1CCOCN1 | 248.5